# Reaction enthalpies from bond strengths, computed (gas phase, 298.15 K, bond dissociation enthalpies in kcal/mol, ±0.5 kcal/mol)

O=CC=CC=CC(F)(F)F + [H][H] → C=O + C=CC=CC(F)(F)F: ΔH 1.5 kcal/mol
  broken: C-C in O=CC=CC=CC(F)(F)F 97.6, H-H in [H][H] 104.1
  formed: C-H in C=O 88.1, C-H in C=CC=CC(F)(F)F 112.1

CCCC(=O)OCC#N + ClCl → Cl + N#CCOC(=O)CCCCl: ΔH -28.9 kcal/mol
  broken: H-C in CCCC(=O)OCC#N 101.9, Cl-Cl in ClCl 57.8
  formed: H-Cl in Cl 103.0, C-Cl in N#CCOC(=O)CCCCl 85.6

COc1ccc2cc(S(C)(=O)=O)oc2c1 + S → CS + CS(=O)(=O)c1cc2ccc(O)cc2o1: ΔH -5.3 kcal/mol
  broken: C-O in COc1ccc2cc(S(C)(=O)=O)oc2c1 64.1, S-H in S 90.9
  formed: C-S in CS 74.4, O-H in CS(=O)(=O)c1cc2ccc(O)cc2o1 85.9